Acidities (calculated, gas phase, 298.15 K, ±2 kJ/mol)

**C#CN1CC(N)CC1=O**

ion formed: atom; deprotonation enthalpy (kJ/mol)
C#CN1CC(N)[CH-]C1=O: C; 1507.4
[C-]#CN1CC(N)CC1=O: C; 1551.5
C#CN1CC([NH-])CC1=O: N; 1577.9

**FC(F)Nc1nnns1**

FC(F)[N-]c1nnns1: N; 1352.5

**NCCC(=O)C=CCO**

NC[CH-]C(=O)C=CCO: C; 1452.7
NCCC(=O)C=CC[O-]: O; 1519.3
[NH-]CCC(=O)C=CCO: N; 1608.1

**C=CCC(=NO)P(C)C**

C=CCC(=N[O-])P(C)C: O; 1481.8